Conformers, calculated (gas phase, atoms numbered as in the SMILES, hydrogens last, ±0.1 kcal/mol)

C#Cc1ccc(NC)cc1Sc1cccc(OC(F)(F)F)c1

conformer,shape,relative energy (kcal/mol)
1,C5-C6-N7-C8 -166°; C9-C10-S11-C12 -126°; C10-S11-C12-C13 39°; C15-C16-O17-C18 -86°; C16-O17-C18-F19 63°,0.00
2,C5-C6-N7-C8 15°; C9-C10-S11-C12 -124°; C10-S11-C12-C13 40°; C15-C16-O17-C18 -88°; C16-O17-C18-F19 -179°,0.01
3,C5-C6-N7-C8 166°; C9-C10-S11-C12 118°; C10-S11-C12-C13 156°; C15-C16-O17-C18 -170°; C16-O17-C18-F19 56°,0.06
4,C5-C6-N7-C8 16°; C9-C10-S11-C12 -119°; C10-S11-C12-C13 -155°; C15-C16-O17-C18 180°; C16-O17-C18-F19 -60°,0.26
5,C5-C6-N7-C8 16°; C9-C10-S11-C12 -118°; C10-S11-C12-C13 -155°; C15-C16-O17-C18 -4°; C16-O17-C18-F19 -59°,0.59

CC(=O)OCC(=O)OC(=O)Cc1ccccc1

conformer,shape,relative energy (kcal/mol)
1,C1-C2-O4-C5 175°; C2-O4-C5-C6 -68°; O4-C5-C6-O7 -13°; C5-C6-O8-C9 -173°; C6-O8-C9-O10 -126°,0.00
2,C1-C2-O4-C5 -176°; C2-O4-C5-C6 67°; O4-C5-C6-O7 -163°; C5-C6-O8-C9 160°; C6-O8-C9-O10 142°,0.08
3,C1-C2-O4-C5 174°; C2-O4-C5-C6 -74°; O4-C5-C6-O7 -7°; C5-C6-O8-C9 162°; C6-O8-C9-O10 -45°,0.11
4,C1-C2-O4-C5 177°; C2-O4-C5-C6 -66°; O4-C5-C6-O7 -18°; C5-C6-O8-C9 -168°; C6-O8-C9-O10 -140°,0.23
5,C1-C2-O4-C5 -175°; C2-O4-C5-C6 72°; O4-C5-C6-O7 9°; C5-C6-O8-C9 -159°; C6-O8-C9-O10 37°,0.75

C=C/C=C(/C(=O)c1ccncc1)C(F)F

conformer,shape,relative energy (kcal/mol)
1,C1-C2-C3-C4 -180°; C3-C4-C5-O6 -155°; C4-C5-C7-C8 39°; C3-C4-C13-F14 -60°,0.00
2,C1-C2-C3-C4 180°; C3-C4-C5-O6 36°; C4-C5-C7-C8 -155°; C3-C4-C13-F14 83°,2.78